## Computed conformers of CC(C)[C@@H](c1ncoc1O/C(CCN)=N\O/C=N\O)S(N)(=O)=O (gas phase, atoms numbered as in the SMILES, hydrogens last, from a machine-learned potential, ±0.1 kcal/mol)

conformer: shape | ΔE (kcal/mol)
- 1: C1-C2-C4-C5 175°; C2-C4-C5-N6 32°; O8-C9-O10-C11 75°; C9-O10-C11-C12 -179°; O10-C11-C12-C13 58°; hydrogen bond N21-H···O19 2.05 Å | 0.00
- 2: C1-C2-C4-C5 -71°; C2-C4-C5-N6 36°; O8-C9-O10-C11 89°; C9-O10-C11-C12 170°; O10-C11-C12-C13 -68°; hydrogen bond N14-H···O22 2.16 Å; hydrogen bond N21-H···N18 2.25 Å | 0.95
- 3: C1-C2-C4-C5 56°; C2-C4-C5-N6 60°; O8-C9-O10-C11 112°; C9-O10-C11-C12 -61°; O10-C11-C12-C13 -58° | 1.33
- 4: C1-C2-C4-C5 -80°; C2-C4-C5-N6 49°; O8-C9-O10-C11 89°; C9-O10-C11-C12 -62°; O10-C11-C12-C13 92°; hydrogen bond N14-H···O23 2.21 Å | 1.82
- 5: C1-C2-C4-C5 178°; C2-C4-C5-N6 72°; O8-C9-O10-C11 64°; C9-O10-C11-C12 31°; O10-C11-C12-C13 72° | 4.86